## Geometry, calculated (gas phase, Å, at the energy minimum)

45
C16H28O
H -1.94 -0.60 -3.00
H -2.76 -1.45 -1.67
C 2.08 -2.79 -1.58
H 2.04 -3.68 -0.94
H 0.22 1.81 1.08
H 2.29 -0.67 -1.36
C 1.04 -1.38 0.24
H -1.56 2.74 2.39
C -2.12 1.88 2.02
H -0.00 1.22 3.75
H -0.22 2.91 -2.65
H 4.38 -1.79 -0.59
O -0.69 -1.53 -1.68
H -1.06 -1.50 0.32
C -1.96 1.80 -1.85
H -3.00 1.76 2.64
H 0.48 0.56 -2.33
C -0.73 0.44 3.49
C 2.24 -1.54 -0.71
H -1.85 -0.24 1.81
H 1.31 -0.44 2.23
H -2.70 2.49 -1.45
H 1.18 -2.75 -2.18
H 2.02 0.44 0.91
H 1.32 1.44 -1.05
C -0.11 0.77 1.03
C -0.51 0.40 -0.41
H -0.48 3.09 -0.92
C -1.91 0.49 -1.05
C 0.34 1.17 -1.43
H 3.50 -2.51 0.75
C 1.15 -0.15 1.20
C -0.53 2.38 -1.75
H -2.72 0.42 -0.33
H 3.74 -0.76 0.68
H 0.99 -2.30 0.83
C -1.24 0.63 2.07
H -1.55 0.51 4.20
C -0.32 -1.10 -0.38
H -0.25 -0.53 3.64
C -1.91 -0.81 -1.93
C 3.54 -1.65 0.08
H -2.44 2.11 1.00
H -2.23 1.61 -2.89
H 2.94 -2.90 -2.24
SMILES: CC(C)[C@H]1C[C@H](C(C)C)[C@]23CCC[C@H]2CO[C@@H]13

45
C16H28O
C -3.00 0.90 -0.00
H 3.35 -0.68 -1.01
C -1.69 0.21 0.35
H 3.29 -1.65 -2.48
H 0.59 -0.77 -3.57
C -0.51 1.09 0.66
H -1.14 -1.61 -0.77
C 2.78 -0.87 -1.91
C 2.99 0.25 1.44
H 3.64 0.51 2.28
O -0.33 2.03 1.71
H 1.28 -2.39 -3.49
H -3.71 1.08 2.03
H -1.87 -0.50 1.17
H 0.39 -1.13 2.37
H 0.52 -2.07 0.89
H 1.36 -2.21 -1.00
H 2.78 0.04 -2.51
H -4.43 2.24 0.92
H 1.17 2.94 0.57
H -2.80 1.57 -0.84
C 2.44 -1.22 1.56
C -4.05 -0.12 -0.43
C 0.54 -0.21 -0.90
C 0.68 -1.66 -2.94
C -3.50 1.73 1.17
C 1.07 2.38 1.50
H 1.30 0.68 2.48
H -0.40 1.71 -0.25
C 0.88 -1.18 1.40
H 3.55 0.42 0.53
C -1.01 -0.54 -0.86
H 2.88 -1.85 0.79
H -1.48 -0.24 -1.80
C 1.34 -1.30 -1.61
H -2.77 2.47 1.48
H 1.39 2.99 2.34
H -4.27 -0.80 0.40
H 2.72 -1.65 2.52
C 0.70 0.14 0.62
H -3.72 -0.71 -1.28
H -0.32 -2.08 -2.82
H 0.69 0.70 -1.49
C 1.66 0.97 1.48
H -4.98 0.38 -0.70
SMILES: CC(C)[C@H]1C[C@H](C(C)C)[C@@]23CCC[C@H]2CO[C@H]13

45
C16H28O
O 0.11 -0.18 2.10
H 2.07 0.26 -1.35
H -0.57 2.48 0.99
H -2.67 -0.47 -2.59
H -1.84 -1.59 -0.50
C -0.56 -4.04 0.24
H -0.61 0.91 -2.65
H -0.68 -1.42 -1.80
C 0.43 1.17 2.39
C -0.93 0.38 -0.60
C -1.36 1.11 -1.87
C 0.78 -0.44 0.88
H -0.98 -2.50 1.68
H 3.09 1.32 0.61
H 1.24 1.75 -1.77
H 1.07 -2.02 -0.48
H 1.28 -2.38 2.65
H 1.86 -0.51 1.08
H 1.24 3.70 0.16
H -0.87 -4.86 0.89
H -0.50 3.07 -1.37
C 1.01 -3.21 2.00
H -3.02 1.12 -3.26
C -0.88 -1.15 -0.76
C 0.44 0.78 0.01
H -1.39 -3.81 -0.43
H 1.45 1.22 2.81
H -2.19 2.86 -0.91
C 0.25 -1.67 0.16
H 2.02 3.24 1.67
C 0.37 1.93 1.06
C -2.70 0.59 -2.36
C -1.45 2.62 -1.68
C 2.53 1.97 -0.05
C -0.14 -2.83 1.07
H -0.27 1.53 3.14
H -1.77 3.11 -2.60
H -3.47 0.75 -1.60
H 3.25 2.56 -0.62
H 0.28 -4.39 -0.37
C 1.57 2.84 0.77
C 1.59 1.14 -0.93
H 1.89 -3.49 1.41
H -1.68 0.61 0.17
H 0.74 -4.06 2.62
SMILES: CC(C)[C@H]1C[C@H](C(C)C)[C@@]23CCC[C@@H]2CO[C@@H]13

52
C16H30N2O3S
H -1.26 -1.57 -1.71
H -1.73 2.83 3.89
H 2.09 -0.69 -0.54
S -0.13 -3.44 -2.57
H -1.24 1.21 4.39
C 2.13 -1.49 1.43
C 2.61 -2.76 -0.64
H -0.36 -2.96 -4.95
H 2.34 -3.71 -0.18
H 0.23 3.19 2.75
H -2.56 1.96 1.76
H 1.76 -2.36 1.99
H 2.46 -2.87 -1.72
C -1.05 0.96 -2.10
C -0.48 1.38 1.78
N -3.35 1.61 4.29
H -1.65 -1.07 0.37
H 0.04 -2.81 0.16
H 1.59 -1.06 -2.63
H 1.72 -0.60 1.89
H -3.44 1.95 5.24
H 0.17 0.81 2.47
H 0.69 0.82 0.10
C 0.27 -1.82 -0.24
H 3.22 -1.46 1.56
H 1.79 3.12 -2.36
C 1.35 1.33 -2.51
N 0.29 0.49 -2.42
H -0.63 3.49 1.25
H 1.33 -2.78 -4.39
H 3.67 -2.58 -0.46
H -0.45 -1.09 1.63
H -1.08 2.43 -0.55
H -2.28 0.31 2.28
C -1.25 1.36 -0.62
C -0.21 -1.83 -1.71
C -1.89 1.33 2.35
O 0.04 -1.23 -3.97
H -1.74 0.17 -2.39
C 0.52 -0.90 -2.67
O 0.98 2.61 -2.26
H -2.30 1.19 -0.37
C 0.28 -2.60 -4.15
C -0.60 -0.84 0.58
C 0.06 2.81 1.75
O 2.49 1.02 -2.76
H -1.29 1.82 -2.73
C 1.78 -1.62 -0.05
C -0.35 0.67 0.41
H -3.60 0.63 4.31
H 1.01 2.85 1.21
C -1.98 1.77 3.80
SMILES: CC(C)[C@H]1C[C@H]([C@@H](C)CCN)CCN(C(=O)O)[C@@H]2OCS[C@@H]12

42
C16H23N3
H -0.81 1.16 0.51
H -0.80 -1.54 1.92
H -2.04 -0.08 0.37
H -3.42 -0.12 2.10
H -2.01 2.02 3.95
C -2.90 -0.44 3.00
H -0.69 -1.43 -1.03
C 0.84 -0.20 -2.91
C 1.98 0.36 -3.54
H 3.16 -1.63 0.42
H 3.08 -0.16 -0.66
H 2.41 1.33 -3.35
H 3.22 -0.62 -5.12
C 2.40 -0.59 -4.43
C -1.52 1.65 3.05
H -1.04 -0.20 3.99
C 2.58 -0.80 0.06
N 1.72 2.52 0.47
N 1.55 -1.63 -4.31
H -0.53 2.09 3.00
H -2.09 2.03 2.19
C -0.97 0.08 0.53
C -1.40 0.77 -2.43
H -1.92 -0.13 -2.76
H -2.02 1.27 -1.68
C -0.03 0.41 -1.86
H -3.49 -0.08 3.85
N 0.58 -1.42 -3.39
C -0.17 -0.54 -0.67
H 0.89 -1.91 0.55
H -1.30 1.44 -3.28
H -2.90 -1.53 3.03
C -0.60 -0.46 1.94
H 1.06 0.53 3.02
C -1.49 0.12 3.05
H 1.29 -1.20 2.78
H 0.46 1.33 -1.52
H 1.55 -2.50 -4.81
C 1.11 -1.00 -0.00
C 1.66 -0.02 1.01
C 1.67 1.38 0.67
C 0.92 -0.29 2.31
SMILES: CC(C)[C@H]1C[C@@H]([C@H](C)c2cc[nH]n2)[C@H]2C[C@]2(C#N)C1

42
C16H23N3
C -0.16 -1.22 0.93
H 2.58 3.26 0.17
H 3.38 3.46 -1.40
H -2.51 1.97 -0.33
H 3.13 -0.12 -2.47
N 2.14 -2.77 3.13
H -4.87 -0.79 3.28
H -3.51 1.00 -1.41
C 2.87 1.41 -0.93
H -4.81 -2.80 1.73
H 3.78 1.46 -2.89
H 1.65 3.16 -1.33
H 2.04 1.19 -2.92
H 2.64 -1.30 -0.70
C 2.35 -0.79 0.22
H -0.70 -1.46 1.84
N -3.49 -1.84 0.53
N -4.29 -1.95 1.60
C -3.42 0.04 1.79
C -2.95 -0.62 0.63
C -0.59 0.06 0.25
C 0.28 -2.41 0.14
C -2.49 1.15 -1.05
C 1.84 0.62 -0.10
C -1.98 -0.13 -0.39
H -3.17 1.03 2.14
H 3.24 -0.71 0.84
C 0.46 0.55 -0.75
C 1.77 -2.27 2.16
H 0.00 -3.39 0.49
H -0.68 0.82 1.03
H 3.85 1.22 -0.46
C 1.31 -1.63 0.95
H -1.90 -0.91 -1.15
H -1.87 1.45 -1.89
C 2.61 2.91 -0.87
C -4.28 -0.85 2.39
H 0.37 -2.31 -0.93
C 2.96 0.95 -2.38
H 1.73 1.15 0.85
H 0.17 1.53 -1.12
H 0.49 -0.12 -1.62
SMILES: CC(C)[C@H]1C[C@@H]([C@H](C)c2cc[nH]n2)[C@H]2C[C@@]2(C#N)C1